Calculated bond dissociation enthalpy by substituent (gas phase, 298.15 K, ±0.5 kcal/mol)

{"substituent": "4-fluorophenyl", "molecule": "COC(=O)Cc1ccc(F)cc1", "product": "CO[C]=O + [CH2]c1ccc(F)cc1", "bond_dissociation_enthalpy_kcal_per_mol": 80.7}
{"substituent": "formyl", "molecule": "COC(=O)CC=O", "product": "CO[C]=O + [CH2]C=O", "bond_dissociation_enthalpy_kcal_per_mol": 84.6}
{"substituent": "carboxy", "molecule": "COC(=O)CC(=O)O", "product": "CO[C]=O + [CH2]C(=O)O", "bond_dissociation_enthalpy_kcal_per_mol": 87.7}
{"substituent": "chloro", "molecule": "COC(=O)CCl", "product": "CO[C]=O + [CH2]Cl", "bond_dissociation_enthalpy_kcal_per_mol": 87.7}
{"substituent": "hydroxy", "molecule": "COC(=O)CO", "product": "CO[C]=O + [CH2]O", "bond_dissociation_enthalpy_kcal_per_mol": 91.1}
{"substituent": "methyl", "molecule": "CCC(=O)OC", "product": "[CH2]C + CO[C]=O", "bond_dissociation_enthalpy_kcal_per_mol": 93.6}
{"substituent": "methylsulfonyl", "molecule": "COC(=O)CS(C)(=O)=O", "product": "CO[C]=O + [CH2]S(C)(=O)=O", "bond_dissociation_enthalpy_kcal_per_mol": 94.1}
{"substituent": "benzyl", "molecule": "COC(=O)CCc1ccccc1", "product": "CO[C]=O + [CH2]Cc1ccccc1", "bond_dissociation_enthalpy_kcal_per_mol": 94.6}